Reaction enthalpies from bond strengths, calculated (gas phase, 298.15 K, bond dissociation enthalpies in kJ/mol, machine-learned potential, ±2 kJ/mol):

CCCCC(C)C#N + N → CCCCC(C)(N)C#N + [H][H]: ΔH 70 kJ/mol
  broken: C-H in CCCCC(C)C#N 377, N-H in N 449
  formed: C-N in CCCCC(C)(N)C#N 321, H-H in [H][H] 435